Calculated bond strengths of CCCOC=CC(F)F (isolated molecules, 298.15 K, some bonds left out, machine-learned potential, ±0.5 kcal/mol):

bond: radicals formed | bond dissociation enthalpy (kcal/mol)
C-C: ethyl radical, [CH2]C + [CH2]OC=CC(F)F | 89.5
C-O: [CH2]CC + [O]C=CC(F)F | 69.2
C-O: CCC[O] + [CH]=CC(F)F | 103.0
C-C: [CH]=COCCC + F[CH]F | 107.5
C-F: CCCOC=C[CH]F + fluorine atom, [F] | 107.8
C-H: [CH2]CCOC=CC(F)F + hydrogen atom, [H] | 101.8
C-H: C[CH]COC=CC(F)F + hydrogen atom, [H] | 100.0
C-H: CC[CH]OC=CC(F)F + hydrogen atom, [H] | 97.9
C-H: CCCO[C]=CC(F)F + hydrogen atom, [H] | 110.1
C-H: CCCOC=[C]C(F)F + hydrogen atom, [H] | 114.1
C-H: CCCOC=C[C](F)F + hydrogen atom, [H] | 95.0